Calculated enthalpies of isomers of C12H17FO (isolated molecules, 298.15 K, ±0.6 kcal/mol)

isomer	enthalpy above the lowest of these (kcal/mol)
CC(C)(C)COCc1ccc(F)cc1	10.5
COc1ccc([C@H](F)CC(C)C)cc1	10.4
OCCC[C@H](CF)Cc1ccccc1	8.5
CC(C)[C@H](CO)Cc1ccc(F)cc1	6.4
CC(C)C[C@H](CO)c1ccc(F)cc1	5.1
CC(C)(C)C[C@H](O)c1ccc(F)cc1	2.4
CC(C)(C)C[C@H](F)Oc1ccccc1	1.6
CC(C)(C)[C@H](O)Cc1ccc(F)cc1	0.0